Effects of one substituent (calculated, isolated molecules, 298.15 K, machine-learned potential, ±3 kJ/mol):

Bond dissociation enthalpy:

substituent	molecule	product	bond dissociation enthalpy (kJ/mol)
amino	CSc1cccc(S(=O)(=O)NCN)c1	CSc1c[c]ccc1 + NCN[S](=O)=O	350.1
aminomethyl	CSc1cccc(S(=O)(=O)NCCN)c1	CSc1c[c]ccc1 + NCCN[S](=O)=O	352.2
methyl	CCNS(=O)(=O)c1cccc(SC)c1	CCN[S](=O)=O + CSc1c[c]ccc1	355.8
methoxy	COCNS(=O)(=O)c1cccc(SC)c1	COCN[S](=O)=O + CSc1c[c]ccc1	355.9
H	CNS(=O)(=O)c1cccc(SC)c1	CN[S](=O)=O + CSc1c[c]ccc1	356.6
ethyl	CCCNS(=O)(=O)c1cccc(SC)c1	CCCN[S](=O)=O + CSc1c[c]ccc1	357.3
tert-butyl	CSc1cccc(S(=O)(=O)NCC(C)(C)C)c1	CSc1c[c]ccc1 + CC(C)(C)CN[S](=O)=O	357.3
cyclopropyl	CSc1cccc(S(=O)(=O)NCC2CC2)c1	CSc1c[c]ccc1 + O=[S](=O)NCC1CC1	357.4
vinyl	C=CCNS(=O)(=O)c1cccc(SC)c1	C=CCN[S](=O)=O + CSc1c[c]ccc1	357.7
methylthio	CSCNS(=O)(=O)c1cccc(SC)c1	CSCN[S](=O)=O + CSc1c[c]ccc1	358.2
mercapto	CSc1cccc(S(=O)(=O)NCS)c1	CSc1c[c]ccc1 + O=[S](=O)NCS	358.6
formyl	CSc1cccc(S(=O)(=O)NCC=O)c1	CSc1c[c]ccc1 + O=CCN[S](=O)=O	359.7
acetyl	CSc1cccc(S(=O)(=O)NCC(C)=O)c1	CSc1c[c]ccc1 + CC(=O)CN[S](=O)=O	361.0
carboxy	CSc1cccc(S(=O)(=O)NCC(=O)O)c1	CSc1c[c]ccc1 + O=C(O)CN[S](=O)=O	362.0
methoxycarbonyl	COC(=O)CNS(=O)(=O)c1cccc(SC)c1	COC(=O)CN[S](=O)=O + CSc1c[c]ccc1	362.1
bromo	CSc1cccc(S(=O)(=O)NCBr)c1	CSc1c[c]ccc1 + O=[S](=O)NCBr	362.3
methylsulfonyl	CSc1cccc(S(=O)(=O)NCS(C)(=O)=O)c1	CSc1c[c]ccc1 + CS(=O)(=O)CN[S](=O)=O	363.1
cyano	CSc1cccc(S(=O)(=O)NCC#N)c1	CSc1c[c]ccc1 + N#CCN[S](=O)=O	363.8
nitro	CSc1cccc(S(=O)(=O)NC[N+](=O)[O-])c1	CSc1c[c]ccc1 + O=[N+]([O-])CN[S](=O)=O	368.2
acetamido	CSc1cccc(S(=O)(=O)NCNC(C)=O)c1	CSc1c[c]ccc1 + CC(=O)NCN[S](=O)=O	369.6

substituent	molecule	product	bond dissociation enthalpy (kJ/mol)
propynyl	C=CC(C#CC)OC(=O)Cc1ccc(C)cc1	C=C[CH]C#CC + Cc1ccc(CC([O])=O)cc1	271.8
isopropenyl	C=CC(OC(=O)Cc1ccc(C)cc1)C(=C)C	C=C[CH]C(=C)C + Cc1ccc(CC([O])=O)cc1	279.7
acetamido	C=CC(NC(C)=O)OC(=O)Cc1ccc(C)cc1	C=C[CH]NC(C)=O + Cc1ccc(CC([O])=O)cc1	301.6
H	C=CCOC(=O)Cc1ccc(C)cc1	[CH2]C=C + Cc1ccc(CC([O])=O)cc1	311.4
chloromethyl	C=CC(CCl)OC(=O)Cc1ccc(C)cc1	C=C[CH]CCl + Cc1ccc(CC([O])=O)cc1	314.1
cyclobutyl	C=CC(OC(=O)Cc1ccc(C)cc1)C1CCC1	C=C[CH]C1CCC1 + Cc1ccc(CC([O])=O)cc1	323.3

Proton affinity:

substituent	molecule	product	proton affinity (kJ/mol)
cyano	N#CCNc1cccc(CO)c1	N#CC[NH2+]c1cccc(CO)c1	874.3
fluoro	OCc1cccc(NCF)c1	OCc1cccc([NH2+]CF)c1	878.4
bromo	OCc1cccc(NCBr)c1	OCc1cccc([NH2+]CBr)c1	881.7
chloro	OCc1cccc(NCCl)c1	OCc1cccc([NH2+]CCl)c1	883.8
methylsulfonyl	CS(=O)(=O)CNc1cccc(CO)c1	CS(=O)(=O)C[NH2+]c1cccc(CO)c1	892.3
hydroxy	OCNc1cccc(CO)c1	OC[NH2+]c1cccc(CO)c1	913.1
formyl	O=CCNc1cccc(CO)c1	O=CC[NH2+]c1cccc(CO)c1	913.7
acetoxy	CC(=O)OCNc1cccc(CO)c1	CC(=O)OC[NH2+]c1cccc(CO)c1	916.7
carboxy	O=C(O)CNc1cccc(CO)c1	O=C(O)C[NH2+]c1cccc(CO)c1	916.9
methoxy	COCNc1cccc(CO)c1	COC[NH2+]c1cccc(CO)c1	920.2
ethynyl	C#CCNc1cccc(CO)c1	C#CC[NH2+]c1cccc(CO)c1	921.7
methylthio	CSCNc1cccc(CO)c1	CSC[NH2+]c1cccc(CO)c1	925.7
methoxycarbonyl	COC(=O)CNc1cccc(CO)c1	COC(=O)C[NH2+]c1cccc(CO)c1	929.1
acetyl	CC(=O)CNc1cccc(CO)c1	CC(=O)C[NH2+]c1cccc(CO)c1	932.4
carbamoyl	NC(=O)CNc1cccc(CO)c1	NC(=O)C[NH2+]c1cccc(CO)c1	936.3
methyl	CCNc1cccc(CO)c1	CC[NH2+]c1cccc(CO)c1	936.3
ethyl	CCCNc1cccc(CO)c1	CCC[NH2+]c1cccc(CO)c1	940.5
dimethylamino	CN(C)CNc1cccc(CO)c1	CN(C)C[NH2+]c1cccc(CO)c1	943.5
hydroxymethyl	OCCNc1cccc(CO)c1	OCC[NH2+]c1cccc(CO)c1	948.9
benzyl	OCc1cccc(NCCc2ccccc2)c1	OCc1cccc([NH2+]CCc2ccccc2)c1	951.5